**Isomers, computed (gas phase, 298.15 K)**

**C14H18N3O4PS2 (±1 kcal/mol)**

isomer,enthalpy above the lowest of these (kcal/mol)
Cc1nc(C)c(S(=O)(=O)c2cccnc2CO/C=N/OP(C)C)s1,17.6
CP(C)[C@@H]1S[C@@H](NOC(=O)Nc2ccc3csnc3c2)OC[C@@H]1O,0.0
Cc1nnccc1NS(=O)(=O)[C@@H]([P@@](C)c1ccccc1)S(C)(=O)=O,3.8

**C15H11N3OS (±0.3 kcal/mol)**

isomer,enthalpy above the lowest of these (kcal/mol)
C(=N/c1ccccn1)/c1cc2c(c3nscc13)OCC2,8.6
C(=N\c1ccccn1)/c1cc2c(c3nscc13)OCC2,0.0

**C10H14O2 (±0.2 kcal/mol)**

isomer,enthalpy above the lowest of these (kcal/mol)
O=C[C@@H]1CCC(=O)[C@H](C2CC2)C1,0.3
O=C[C@@H]1CCC(=O)[C@@H](C2CC2)C1,0.0